Computed bond lengths and angles (isolated molecules, atoms numbered as in the SMILES, hydrogens last)

CC(C)(C)[C@H]1NC[C@H]2[C@H](CC[C@H]2N)[C@@H]1NO

bond	length (Å)
C1-C2	1.531
C2-C3	1.527
C2-C4	1.534
C2-C5	1.555
C5-N6	1.464
N6-C7	1.460
C7-C8	1.517
C8-C9	1.529
C9-C10	1.544
C10-C11	1.544
C11-C12	1.534
C12-N13	1.461
C9-C14	1.533
C14-N15	1.465
N15-O16	1.443
C14-C5	1.540
C12-C8	1.529

angle	value (degrees)
C1-C2-C3	109.7
C1-C2-C4	106.5
C1-C2-C5	110.5
C3-C2-C4	108.6
C3-C2-C5	111.6
C4-C2-C5	109.8
C2-C5-N6	110.7
C2-C5-C14	115.6
N6-C5-C14	105.5
C5-N6-C7	112.5
N6-C7-C8	109.1
C7-C8-C9	110.0
C7-C8-C12	113.2
C9-C8-C12	102.0

Nc1ccc(-c2ccco2)o1

bond	length (Å)
N1-C2	1.384
C2:C3	1.359
C3:C4	1.434
C4:C5	1.357
C5-C6	1.435
C6:C7	1.361
C7:C8	1.431
C8:C9	1.354
C9:O10	1.363
C5:O11	1.375
O11:C2	1.353
O10:C6	1.361

angle	value (degrees)
N1-C2-C3	134.0
N1-C2-O11	114.7
C3-C2-O11	111.2
C2-C3-C4	105.6
C3-C4-C5	106.6
C4-C5-C6	134.1
C4-C5-O11	109.9
C6-C5-O11	116.0
C5-C6-C7	132.9
C5-C6-O10	116.6
C7-C6-O10	110.5
C6-C7-C8	105.9
C7-C8-C9	106.3
C8-C9-O10	110.6

CC(=O)O/C=C/O[Si](C)(C)C

bond	length (Å)
C1-C2	1.497
C2=O3	1.202
C2-O4	1.354
O4-C5	1.389
C5=C6	1.332
C6-O7	1.352
O7-Si8	1.666
Si8-C9	1.853
Si8-C10	1.860
Si8-C11	1.860

angle	value (degrees)
C1-C2-O3	125.9
C1-C2-O4	110.4
O3-C2-O4	123.7
C2-O4-C5	116.2
O4-C5-C6	117.8
C5-C6-O7	125.6
C6-O7-Si8	129.3
O7-Si8-C9	103.6
O7-Si8-C10	110.1
O7-Si8-C11	110.1
C9-Si8-C10	110.8
C9-Si8-C11	110.9
C10-Si8-C11	111.1